Relaxed molecules, calculated positions (Å). Atoms in the order of the SMILES, hydrogens last

atom x y z
C1 -2.634 -3.697 -3.398
C2 -1.996 -3.308 -2.097
O3 -2.165 -3.863 -1.041
O4 -1.196 -2.236 -2.258
C5 -0.520 -1.768 -1.058
C6 0.670 -1.003 -1.530
C7 0.885 0.276 -1.225
C8 -0.037 1.099 -0.375
C9 0.699 1.664 0.827
C10 1.269 0.800 1.763
C11 1.940 1.297 2.868
C12 2.048 2.679 3.048
C13 2.740 3.202 4.190
N14 3.297 3.625 5.113
C15 1.482 3.551 2.119
C16 0.813 3.038 1.016
C17 -1.247 0.326 0.065
C18 -1.462 -0.955 -0.232
H19 -3.187 -2.851 -3.800
H20 -3.296 -4.539 -3.235
H21 -1.862 -3.961 -4.117
H22 -0.216 -2.659 -0.505
H23 1.371 -1.541 -2.154
H24 1.777 0.772 -1.590
H25 -0.374 1.955 -0.969
H26 1.183 -0.270 1.621
H27 2.382 0.629 3.592
H28 1.568 4.618 2.265
H29 0.374 3.716 0.296
H30 -1.963 0.864 0.675
H31 -2.347 -1.462 0.126

SMILES: CC(=O)O[C@H]1C=C[C@H](c2ccc(C#N)cc2)C=C1

---

atom x y z
N1 -1.141 -0.954 -1.890
C2 -0.877 -0.314 -0.963
C3 -0.600 0.504 0.182
N4 0.486 0.453 0.858
O5 1.359 -0.485 0.355
H6 -1.340 1.215 0.511
H7 2.113 -0.419 0.946

SMILES: N#C/C=N\O